**Calculated conformers (isolated molecules, atoms numbered as in the SMILES, hydrogens last, ±0.1 kcal/mol)**

CC[C@@H](C(=O)n1cnnc1N(C=O)CS)n1nnnc1[Si](C)(C)C:

| conformer | shape | energy above the lowest (kcal/mol) |
| --- | --- | --- |
| 1 | C1-C2-C3-C4 -63°; C2-C3-C4-O5 -18°; C3-C4-N6-C7 -64°; N9-C10-N11-C12 135°; C10-N11-C12-O13 8° | 0.00 |
| 2 | C1-C2-C3-C4 173°; C2-C3-C4-O5 -21°; C3-C4-N6-C7 -66°; N9-C10-N11-C12 140°; C10-N11-C12-O13 7° | 0.53 |
| 3 | C1-C2-C3-C4 71°; C2-C3-C4-O5 -53°; C3-C4-N6-C7 129°; N9-C10-N11-C12 140°; C10-N11-C12-O13 12° | 2.45 |
| 4 | C1-C2-C3-C4 -48°; C2-C3-C4-O5 109°; C3-C4-N6-C7 -19°; N9-C10-N11-C12 129°; C10-N11-C12-O13 0° | 3.43 |
| 5 | C1-C2-C3-C4 72°; C2-C3-C4-O5 6°; C3-C4-N6-C7 18°; N9-C10-N11-C12 37°; C10-N11-C12-O13 -165° | 3.65 |

CP(C)[C@@H](CC1CC1)C(=O)O:

| conformer | shape | energy above the lowest (kcal/mol) |
| --- | --- | --- |
| 1 | C1-P2-C4-C5 -169°; P2-C4-C5-C6 -172°; C4-C5-C6-C7 150°; P2-C4-C9-O10 -84°; C4-C9-O11-H26 -178° | 0.00 |
| 2 | C1-P2-C4-C5 -75°; P2-C4-C5-C6 -165°; C4-C5-C6-C7 -90°; P2-C4-C9-O10 91°; C4-C9-O11-H26 178° | 1.26 |
| 3 | C1-P2-C4-C5 177°; P2-C4-C5-C6 -173°; C4-C5-C6-C7 151°; P2-C4-C9-O10 -83°; C4-C9-O11-H26 -178° | 1.82 |
| 4 | C1-P2-C4-C5 63°; P2-C4-C5-C6 -169°; C4-C5-C6-C7 81°; P2-C4-C9-O10 -88°; C4-C9-O11-H26 -176° | 1.92 |
| 5 | C1-P2-C4-C5 -176°; P2-C4-C5-C6 -173°; C4-C5-C6-C7 -158°; P2-C4-C9-O10 109°; C4-C9-O11-H26 178° | 1.96 |

N#Cc1ccc(CC[C@@H](Cl)C(F)F)cc1:

| conformer | shape | energy above the lowest (kcal/mol) |
| --- | --- | --- |
| 1 | C5-C6-C7-C8 -106°; C6-C7-C8-C9 58°; C7-C8-C9-Cl10 63°; C8-C9-C11-F12 -52° | 0.00 |
| 2 | C5-C6-C7-C8 86°; C6-C7-C8-C9 179°; C7-C8-C9-Cl10 66°; C8-C9-C11-F12 -52° | 1.03 |
| 3 | C5-C6-C7-C8 77°; C6-C7-C8-C9 59°; C7-C8-C9-Cl10 63°; C8-C9-C11-F12 180° | 1.30 |
| 4 | C5-C6-C7-C8 113°; C6-C7-C8-C9 -61°; C7-C8-C9-Cl10 172°; C8-C9-C11-F12 -44° | 1.50 |
| 5 | C5-C6-C7-C8 -96°; C6-C7-C8-C9 177°; C7-C8-C9-Cl10 -66°; C8-C9-C11-F12 52° | 1.65 |

O=[N+]([O-])c1ccc(CSCBr)cc1:

| conformer | shape | energy above the lowest (kcal/mol) |
| --- | --- | --- |
| 1 | O1-N2-C4-C5 179°; C6-C7-C8-S9 -107°; C7-C8-S9-C10 58°; C8-S9-C10-Br11 66° | 0.00 |
| 2 | O1-N2-C4-C5 0°; C6-C7-C8-S9 88°; C7-C8-S9-C10 -180°; C8-S9-C10-Br11 -68° | 1.98 |
| 3 | O1-N2-C4-C5 1°; C6-C7-C8-S9 -112°; C7-C8-S9-C10 63°; C8-S9-C10-Br11 -86° | 2.44 |
| 4 | O1-N2-C4-C5 0°; C6-C7-C8-S9 -112°; C7-C8-S9-C10 60°; C8-S9-C10-Br11 178° | 4.14 |
| 5 | O1-N2-C4-C5 0°; C6-C7-C8-S9 89°; C7-C8-S9-C10 -180°; C8-S9-C10-Br11 180° | 5.22 |

CC(=O)[C@@H]1C[C@@H]2CCC[C@@H]21:

| conformer | shape | energy above the lowest (kcal/mol) |
| --- | --- | --- |
| 1 | C1-C2-C4-C5 -175° | 0.00 |
| 2 | C1-C2-C4-C5 -33° | 2.14 |
| 3 | C1-C2-C4-C5 179° | 2.33 |

CC(=O)[C@@H]1C[C@H]2CCC[C@@H]21:

| conformer | shape | energy above the lowest (kcal/mol) |
| --- | --- | --- |
| 1 | C1-C2-C4-C5 -179° | 0.00 |
| 2 | C1-C2-C4-C5 -88° | 1.21 |